Computed bonds broken and formed (isolated molecules, 298.15 K, bond dissociation enthalpies in kJ/mol, ±1.9 kJ/mol)

COCOCOC + ammonia (N) → CON + COCOC; broken O-C in COCOCOC 372.4, N-H in ammonia (N) 448.6; formed O-N in CON 231.3, C-H in COCOC 405.6; ΔH 821.0 - 636.9 = 184.1 kJ/mol